# Conformers, calculated (gas phase, atoms numbered as in the SMILES, hydrogens last, machine-learned potential, ±0.4 kJ/mol)

## CC(C)(C)[C@H]1C[C@H](S(=O)(=O)c2cncs2)C1

| conformer | shape | relative energy (kJ/mol) |
| --- | --- | --- |
| 1 | C1-C2-C5-C6 67°; C6-C7-S8-O9 -56°; C7-S8-C11-C12 100° | 0.00 |
| 2 | C1-C2-C5-C6 69°; C6-C7-S8-O9 74°; C7-S8-C11-C12 -93° | 0.23 |
| 3 | C1-C2-C5-C6 -175°; C6-C7-S8-O9 -166°; C7-S8-C11-C12 91° | 1.49 |
| 4 | C1-C2-C5-C6 -173°; C6-C7-S8-O9 59°; C7-S8-C11-C12 92° | 3.79 |

## CC(C)(C)[C@@H]1C[C@@H](S(C)(=O)=O)C[C@@H]1NC(=O)n1ccnn1

| conformer | shape | relative energy (kJ/mol) |
| --- | --- | --- |
| 1 | C1-C2-C5-C6 55°; C6-C7-S8-C9 179°; C12-C13-N14-C15 76°; C13-N14-C15-O16 0°; N14-C15-N17-C18 -179° | 0.00 |
| 2 | C1-C2-C5-C6 -180°; C6-C7-S8-C9 178°; C12-C13-N14-C15 75°; C13-N14-C15-O16 1°; N14-C15-N17-C18 -180° | 0.03 |
| 3 | C1-C2-C5-C6 -68°; C6-C7-S8-C9 179°; C12-C13-N14-C15 105°; C13-N14-C15-O16 -2°; N14-C15-N17-C18 -180° | 1.24 |
| 4 | C1-C2-C5-C6 53°; C6-C7-S8-C9 -71°; C12-C13-N14-C15 -40°; C13-N14-C15-O16 2°; N14-C15-N17-C18 -177°; hydrogen bond N14-H···N21 2.14 Å | 2.52 |
| 5 | C1-C2-C5-C6 -68°; C6-C7-S8-C9 57°; C12-C13-N14-C15 97°; C13-N14-C15-O16 1°; N14-C15-N17-C18 180° | 9.11 |

## CC(C)(C)[C@@H]1C[C@H](S(C)(=O)=O)C[C@H]1NC(=O)n1ccnn1

| conformer | shape | relative energy (kJ/mol) |
| --- | --- | --- |
| 1 | C1-C2-C5-C6 179°; C6-C7-S8-C9 178°; C12-C13-N14-C15 55°; C13-N14-C15-O16 -4°; N14-C15-N17-C18 179° | 0.00 |
| 2 | C1-C2-C5-C6 59°; C6-C7-S8-C9 67°; C12-C13-N14-C15 58°; C13-N14-C15-O16 -2°; N14-C15-N17-C18 178° | 1.44 |
| 3 | C1-C2-C5-C6 69°; C6-C7-S8-C9 174°; C12-C13-N14-C15 64°; C13-N14-C15-O16 -5°; N14-C15-N17-C18 178° | 2.08 |
| 4 | C1-C2-C5-C6 71°; C6-C7-S8-C9 63°; C12-C13-N14-C15 64°; C13-N14-C15-O16 -3°; N14-C15-N17-C18 178° | 2.37 |
| 5 | C1-C2-C5-C6 68°; C6-C7-S8-C9 178°; C12-C13-N14-C15 -76°; C13-N14-C15-O16 1°; N14-C15-N17-C18 179° | 2.82 |